Calculated positions (Å) and forces (kcal/mol/Å, ±0.2), distorted molecules. Atoms in the order of the SMILES, hydrogens last

C=CO[C@H](/C=C/c1ccc(C#N)cc1)CC#N:

Energy above the relaxed shape: 116.2 kcal/mol

29
positions, forces
C 0.409 -3.352 1.353 17.6 128.7 18.7
C 1.670 -2.866 0.986 -115.7 -96.2 28.0
O 2.249 -1.762 1.280 6.3 99.4 4.0
C 1.437 -0.632 1.862 45.9 -158.6 153.8
C 0.531 0.046 1.132 -113.0 75.8 42.4
C 0.322 -0.189 -0.076 8.7 -25.7 -247.2
C -0.596 0.548 -1.102 26.3 -81.0 27.4
C -1.591 1.314 -0.621 -17.4 63.5 -56.8
C -2.350 2.047 -1.554 -100.1 54.9 84.4
C -2.399 1.793 -2.861 43.7 -56.3 -131.1
C -3.289 2.269 -3.923 36.3 1.2 85.5
N -4.034 2.925 -4.479 -42.3 25.7 -45.9
C -1.424 0.915 -3.454 31.5 -29.8 179.8
C -0.568 0.182 -2.458 7.0 37.7 -61.8
C 2.474 0.141 2.492 0.7 56.6 109.9
C 1.831 1.287 3.367 123.4 -222.9 -144.6
N 1.376 2.146 3.850 -99.4 183.6 110.0
H -0.459 -2.715 1.794 45.0 -19.0 -16.4
H 0.083 -4.281 1.147 -9.1 -71.1 -22.4
H 2.274 -3.635 0.582 25.6 -3.4 -13.5
H 0.914 -1.095 2.837 11.0 6.9 -50.6
H -0.331 0.626 1.614 42.8 -10.8 -0.2
H 0.998 -0.872 -0.781 -25.0 26.2 51.1
H -1.550 1.668 0.345 -8.4 8.7 48.4
H -3.241 2.815 -1.200 59.1 -45.7 -11.7
H -1.305 0.665 -4.415 -0.7 -12.8 -80.8
H 0.283 -0.475 -2.834 -32.5 18.4 11.5
H 2.939 0.608 1.743 53.8 51.1 -62.2
H 3.246 -0.351 3.114 -21.2 -5.0 -9.5

CC(=O)Nc1ccc([N+](=O)[O-])o1:

Energy above the relaxed shape: 7.7 kcal/mol

18
positions, forces
C -2.939 -0.403 1.836 24.5 -1.6 24.6
C -1.512 0.048 1.574 -28.8 7.8 27.7
O -0.877 0.653 2.427 -0.8 -12.9 -24.6
N -1.062 -0.255 0.320 -2.8 4.2 14.8
C 0.190 0.085 -0.060 23.6 -19.6 -57.9
C 1.251 0.680 0.487 42.8 18.4 -24.3
C 2.316 0.716 -0.554 -46.8 -22.8 20.3
C 1.754 0.038 -1.587 7.8 15.4 7.3
N 2.330 -0.272 -2.862 -74.4 -33.9 0.0
O 3.453 0.067 -3.044 46.3 13.5 -13.7
O 1.585 -0.907 -3.641 23.5 16.2 11.2
O 0.477 -0.334 -1.365 -6.5 2.5 18.8
H -2.933 -1.228 2.546 2.9 -0.2 0.9
H -3.497 0.390 2.283 -3.2 14.2 8.2
H -3.460 -0.711 0.987 -15.6 -12.8 -35.3
H -1.626 -0.765 -0.333 -2.4 -0.7 0.0
H 1.266 1.116 1.442 3.3 7.6 20.2
H 3.313 1.083 -0.501 6.7 4.8 1.9

CCSCc1ccccc1:

Energy above the relaxed shape: 13.1 kcal/mol

22
positions, forces
C 0.124 0.081 -3.036 5.6 -51.0 109.1
C 1.179 0.340 -1.850 32.7 13.3 -85.4
S 1.063 1.965 -1.108 -14.6 -11.2 10.1
C -0.487 1.664 -0.141 12.9 52.0 0.3
C -0.405 0.529 0.776 16.2 -13.7 34.3
C -1.194 -0.595 0.562 14.3 13.9 5.1
C -1.090 -1.667 1.419 2.0 -26.2 21.0
C -0.201 -1.666 2.507 -14.2 -5.2 -14.5
C 0.612 -0.555 2.701 4.1 -15.7 34.9
C 0.483 0.540 1.903 2.8 27.8 -42.6
H -0.864 0.072 -2.548 3.5 -5.1 -9.2
H 0.132 0.853 -3.680 6.9 56.4 -55.9
H 0.323 -0.896 -3.464 -1.3 2.0 -6.0
H 2.209 0.363 -2.391 -34.4 -1.5 24.5
H 1.227 -0.448 -1.138 -4.9 -12.6 15.0
H -1.311 1.572 -0.839 -3.3 0.7 0.3
H -0.587 2.629 0.433 -2.8 -20.7 -14.0
H -1.863 -0.612 -0.273 -6.8 -1.9 -7.0
H -1.708 -2.541 1.244 1.0 1.7 1.9
H -0.163 -2.512 3.191 1.0 4.2 -6.4
H 1.297 -0.551 3.562 -6.6 2.1 -13.0
H 1.171 1.392 2.039 -14.1 -9.2 -2.2

CC(=O)O[C@H]1CC[C@@H]1CO:

Energy above the relaxed shape: 25.6 kcal/mol

22
positions, forces
C 0.381 -3.344 0.417 1.1 -0.4 -0.4
C 0.606 -1.934 -0.033 2.0 0.3 0.6
O 1.686 -1.448 -0.278 -1.2 0.0 0.5
O -0.548 -1.264 -0.139 3.5 9.2 7.7
C -0.461 0.086 -0.605 8.6 -6.3 -47.2
C -1.822 0.717 -0.882 -3.8 -1.6 2.1
C -1.250 2.038 -0.317 -2.2 21.2 -39.9
C -0.091 1.271 0.208 -62.5 -60.4 188.1
C 1.233 1.792 0.484 39.3 21.5 -27.4
O 2.149 0.970 1.174 -10.4 -1.5 -1.7
H -0.245 -3.862 -0.306 -0.4 -0.3 -0.4
H 1.336 -3.849 0.516 -0.8 0.5 -0.1
H -0.145 -3.343 1.369 -0.1 0.3 0.3
H 0.215 0.129 -1.458 -4.6 -10.9 -12.5
H -2.567 0.297 -0.210 -0.2 0.1 0.1
H -2.194 0.699 -1.903 0.7 -0.1 1.1
H -1.906 2.648 0.297 7.6 -2.0 5.7
H -0.814 2.656 -1.102 -13.0 7.1 -9.9
H -0.503 0.905 1.397 22.0 17.9 -64.7
H 1.196 2.736 1.027 -4.2 -2.3 -0.9
H 1.586 2.011 -0.531 18.3 8.5 -1.5
H 2.224 0.147 0.677 0.3 -0.7 0.3

C=CC/C=C\C=C/OC:

Energy above the relaxed shape: 55.1 kcal/mol

21
positions, forces
C 0.717 1.505 -4.200 6.5 -52.5 77.8
C 0.754 0.825 -2.970 19.5 16.6 -41.7
C 0.344 1.508 -1.666 -5.5 -95.9 -5.9
C -0.825 0.692 -1.106 9.5 -36.2 85.4
C -0.764 0.008 0.196 -86.6 24.8 -123.0
C 0.283 -0.147 1.087 110.0 127.9 -126.9
C 0.336 -0.778 2.150 -124.4 -111.1 101.5
O -0.870 -1.516 2.579 49.3 47.7 -82.7
C -0.705 -2.095 3.771 74.9 95.3 74.3
H 1.019 1.006 -5.105 -1.0 4.6 -3.1
H 0.416 2.534 -4.157 -3.5 5.3 -9.2
H 1.165 -0.244 -2.829 -19.7 40.7 -13.6
H 1.167 1.517 -0.973 7.6 -2.0 8.0
H 0.035 2.458 -1.812 -20.6 72.0 -16.9
H -1.760 0.600 -1.734 27.9 3.0 22.2
H -1.697 -0.559 0.445 21.3 13.9 -4.5
H 1.326 0.409 0.849 -56.3 -28.8 8.4
H 1.100 -0.932 2.773 66.8 -7.6 50.8
H -1.517 -2.619 3.958 -85.0 -62.1 25.7
H -0.625 -1.226 4.573 -5.7 -39.3 -21.0
H 0.192 -2.659 3.912 14.9 -16.3 -5.8

CP(C)CNC(=O)[C@H](N)[C@@H]1CO1:

Energy above the relaxed shape: 8.9 kcal/mol

27
positions, forces
C 1.371 -2.789 -0.701 -0.4 -4.6 12.8
P 0.182 -2.872 0.737 33.6 -12.8 15.5
C 0.913 -1.538 1.835 26.3 -20.5 -38.7
C -1.217 -2.001 0.058 -50.5 10.0 -23.9
N -0.956 -0.683 -0.545 -11.2 -36.5 3.9
C -1.289 0.432 0.105 23.9 13.6 16.1
O -1.724 0.460 1.255 -3.4 4.3 -16.4
C -0.837 1.708 -0.633 -34.7 -0.9 10.1
N -0.656 1.448 -2.066 23.4 17.5 14.1
C 0.444 2.189 -0.067 16.3 -15.2 8.3
C 0.530 3.148 1.019 -1.5 -11.7 9.2
O 0.745 3.537 -0.312 7.9 26.4 -18.3
H 1.478 -1.767 -1.049 5.1 4.7 -0.3
H 1.019 -3.392 -1.540 0.1 -2.1 4.2
H 2.349 -3.181 -0.359 -11.6 5.8 -6.1
H 1.073 -0.652 1.194 0.1 -4.2 13.9
H 0.239 -1.356 2.627 -15.0 9.1 19.0
H 1.883 -1.920 2.230 -15.8 8.7 -6.3
H -1.707 -2.679 -0.712 14.1 18.6 17.7
H -1.997 -1.847 0.853 19.2 -2.4 -14.4
H -0.574 -0.622 -1.474 -0.4 5.9 0.2
H -1.634 2.448 -0.365 14.0 -6.1 -10.3
H -1.550 1.432 -2.485 -23.4 -1.7 -15.9
H -0.167 2.256 -2.461 -4.2 -8.8 1.3
H 1.306 1.548 -0.196 -0.3 -6.8 -3.8
H 1.359 3.163 1.694 13.8 -1.7 0.0
H -0.368 3.470 1.460 -25.3 11.3 8.0

C=CC/C(=N\C)c1ccc(C(F)(F)F)cc1:

Energy above the relaxed shape: 261.2 kcal/mol

28
positions, forces
C -2.491 1.815 0.681 -137.7 471.0 -767.9
C -2.264 1.203 1.499 126.3 -568.3 698.9
C -1.802 -0.388 1.540 200.3 182.5 -47.2
C -1.092 -0.783 0.096 77.1 158.2 282.2
N -1.644 -1.466 -0.637 -167.3 -138.2 -214.4
C -3.117 -1.671 -0.552 50.6 -0.5 203.6
C 0.345 -0.390 0.038 -87.5 -108.3 -112.9
C 0.868 -1.070 -1.038 93.4 -6.2 -30.8
C 2.252 -0.766 -1.393 12.2 6.8 5.1
C 2.949 0.260 -0.681 -64.9 -28.7 -8.4
C 4.365 0.628 -1.190 -70.1 9.0 141.6
F 5.104 1.004 -0.070 -10.7 28.5 -14.5
F 5.003 -0.339 -1.606 58.0 -117.1 -55.3
F 4.332 1.492 -2.101 2.1 80.0 -48.1
C 2.111 0.927 0.370 411.1 100.5 -91.0
C 0.964 0.636 0.568 -199.5 -5.7 99.3
H -2.965 2.763 0.507 -2.8 7.3 15.8
H -2.147 1.441 -0.505 -18.4 19.7 66.5
H -2.709 1.333 2.508 16.5 13.8 -5.6
H -2.443 -0.980 1.915 -116.1 -94.9 50.7
H -0.925 -0.262 2.422 -43.9 -19.2 -55.4
H -3.712 -0.782 0.006 34.7 -43.1 -34.9
H -3.149 -2.642 0.327 -8.8 60.0 -56.0
H -3.621 -2.024 -1.322 -35.7 -29.9 -92.0
H 0.352 -1.836 -1.653 4.6 18.0 22.0
H 2.817 -1.334 -2.201 -24.6 17.9 24.0
H 2.823 1.756 0.878 -57.1 -38.4 -17.4
H 0.536 1.222 1.289 -41.9 25.4 42.2

C=CCC(=C)/C=C/[S@](C)=O:

Energy above the relaxed shape: 69.4 kcal/mol

22
positions, forces
C -1.651 0.996 -1.203 -29.5 43.3 -26.0
C -2.142 -0.002 -0.515 -135.5 94.5 12.5
C -1.586 -1.204 -0.169 -59.4 -155.7 6.2
C -0.283 -1.452 -0.668 120.9 -4.9 17.9
C 0.165 -2.231 -1.654 -128.7 -52.0 -30.5
C 0.859 -0.860 0.099 -13.2 -10.6 -25.3
C 0.706 -0.068 1.138 -73.9 20.8 3.2
S 1.994 0.631 1.896 120.1 28.6 8.8
C 1.615 2.348 1.500 74.3 47.2 -17.8
O 3.304 0.345 1.119 -53.2 2.7 26.9
H -2.156 1.936 -1.554 4.0 -28.9 21.1
H -0.771 0.816 -1.683 62.6 -1.5 -24.0
H -3.232 0.158 -0.173 39.5 -7.9 -4.6
H -1.742 -1.454 0.889 15.5 10.4 2.6
H -2.311 -2.147 -0.559 34.7 54.1 9.0
H -0.728 -2.877 -2.184 58.0 36.7 20.4
H 1.147 -2.450 -1.922 32.2 0.7 -4.9
H 1.888 -1.061 -0.215 -8.4 -0.5 0.7
H -0.256 0.371 1.564 24.1 -24.6 -18.2
H 1.586 2.496 0.357 -3.9 -9.4 41.3
H 2.711 3.079 1.871 -85.2 -54.8 -18.4
H 0.683 2.596 2.007 5.2 11.6 -0.9